Tautomeric equilibria, computed (isolated molecules, 298.15 K, from a machine-learned potential, ±0.3 kcal/mol)

tautomer A	tautomer B	ΔH (A to B) (kcal/mol)	ΔG (A to B) (kcal/mol)
N=C1CC(N)=NS1	Nc1cc(N)sn1	-9.7	-9.5
N=c1cc(N)[nH]s1	Nc1cc(N)sn1	-17.4	-17.6
N=C1CC(=N)SN1	Nc1cc(N)sn1	-20.6	-20.5
N=c1cc(N)s[nH]1	Nc1cc(N)sn1	-18.4	-18.3